Calculated molecules in contact (isolated molecules, best geometry found, against the relaxed molecules far apart, machine-learned potential, ±0.4 kJ/mol)

| pair | energy gained on contact (kJ/mol) |
| --- | --- |
| C=CCCCCl with dimethyl ether (COC) | 16.5 |
| C=C[C@@H](N)C=O with tetrahydrofuran (C1CCOC1) | 22.4 |